## Computed bond dissociation enthalpies of CN(C)C=CC1CO1 (gas phase, 298.15 K, ±0.5 kcal/mol)

bond: radicals formed, bond dissociation enthalpy (kcal/mol)
C-H: CN(C)C=[C]C1CO1 + [H], 111.6
C-C: [CH]=CN(C)C + [CH]1CO1, 109.4
C-H: CN(C)[C]=CC1CO1 + [H], 106.9
C-H: CN(C)C=CC1[CH]O1 + [H], 102.8
C-N: C[N]C + [CH]=CC1CO1, 97.3
C-H: CN(C)C=C[C]1CO1 + [H], 94.6
C-H: [CH2]N(C)C=CC1CO1 + [H], 91.7
C-N: [CH3] + C[N]C=CC1CO1, 68.0